## Addition of hydrogen cyanide to the carbonyl group with C#N by substituent, calculated (isolated molecules, 298.15 K, machine-learned potential, ±3 kJ/mol)

substituent: molecule | product | reaction enthalpy (kJ/mol)
ethyl: CCc1cccc(C(=O)CBr)c1 | CCc1cccc(C(O)(C#N)CBr)c1 | -42
bromo: O=C(CBr)c1cccc(Br)c1 | N#CC(O)(CBr)c1cccc(Br)c1 | -42
acetamido: CC(=O)Nc1cccc(C(=O)CBr)c1 | CC(=O)Nc1cccc(C(O)(C#N)CBr)c1 | -41
H: O=C(CBr)c1ccccc1 | N#CC(O)(CBr)c1ccccc1 | -42
dimethylamino: CN(C)c1cccc(C(=O)CBr)c1 | CN(C)c1cccc(C(O)(C#N)CBr)c1 | -42
benzyl: O=C(CBr)c1cccc(Cc2ccccc2)c1 | N#CC(O)(CBr)c1cccc(Cc2ccccc2)c1 | -41
cyano: N#Cc1cccc(C(=O)CBr)c1 | N#Cc1cccc(C(O)(C#N)CBr)c1 | -41
methylsulfonyl: CS(=O)(=O)c1cccc(C(=O)CBr)c1 | CS(=O)(=O)c1cccc(C(O)(C#N)CBr)c1 | -40
chloro: O=C(CBr)c1cccc(Cl)c1 | N#CC(O)(CBr)c1cccc(Cl)c1 | -42
nitro: O=C(CBr)c1cccc([N+](=O)[O-])c1 | N#CC(O)(CBr)c1cccc([N+](=O)[O-])c1 | -40
fluoro: O=C(CBr)c1cccc(F)c1 | N#CC(O)(CBr)c1cccc(F)c1 | -42
methoxycarbonyl: COC(=O)c1cccc(C(=O)CBr)c1 | COC(=O)c1cccc(C(O)(C#N)CBr)c1 | -41
isopropyl: CC(C)c1cccc(C(=O)CBr)c1 | CC(C)c1cccc(C(O)(C#N)CBr)c1 | -42
aminomethyl: NCc1cccc(C(=O)CBr)c1 | N#CC(O)(CBr)c1cccc(CN)c1 | -41
amino: Nc1cccc(C(=O)CBr)c1 | N#CC(O)(CBr)c1cccc(N)c1 | -42
methoxy: COc1cccc(C(=O)CBr)c1 | COc1cccc(C(O)(C#N)CBr)c1 | -41
methyl: Cc1cccc(C(=O)CBr)c1 | Cc1cccc(C(O)(C#N)CBr)c1 | -42
cyclopropyl: O=C(CBr)c1cccc(C2CC2)c1 | N#CC(O)(CBr)c1cccc(C2CC2)c1 | -45
trifluoromethyl: O=C(CBr)c1cccc(C(F)(F)F)c1 | N#CC(O)(CBr)c1cccc(C(F)(F)F)c1 | -41
carbamoyl: NC(=O)c1cccc(C(=O)CBr)c1 | N#CC(O)(CBr)c1cccc(C(N)=O)c1 | -41
hydroxymethyl: O=C(CBr)c1cccc(CO)c1 | N#CC(O)(CBr)c1cccc(CO)c1 | -40
carboxy: O=C(O)c1cccc(C(=O)CBr)c1 | N#CC(O)(CBr)c1cccc(C(=O)O)c1 | -40
methylthio: CSc1cccc(C(=O)CBr)c1 | CSc1cccc(C(O)(C#N)CBr)c1 | -41
acetoxy: CC(=O)Oc1cccc(C(=O)CBr)c1 | CC(=O)Oc1cccc(C(O)(C#N)CBr)c1 | -43
vinyl: C=Cc1cccc(C(=O)CBr)c1 | C=Cc1cccc(C(O)(C#N)CBr)c1 | -41
hydroxy: O=C(CBr)c1cccc(O)c1 | N#CC(O)(CBr)c1cccc(O)c1 | -41
phenyl: O=C(CBr)c1cccc(-c2ccccc2)c1 | N#CC(O)(CBr)c1cccc(-c2ccccc2)c1 | -41
ethynyl: C#Cc1cccc(C(=O)CBr)c1 | C#Cc1cccc(C(O)(C#N)CBr)c1 | -41
mercapto: O=C(CBr)c1cccc(S)c1 | N#CC(O)(CBr)c1cccc(S)c1 | -42
tert-butyl: CC(C)(C)c1cccc(C(=O)CBr)c1 | CC(C)(C)c1cccc(C(O)(C#N)CBr)c1 | -42